## Tautomers (calculated, gas phase, 298.15 K, ±0.3 kcal/mol)

tautomer A	tautomer B	ΔH (A to B) (kcal/mol)	ΔG (A to B) (kcal/mol)
C=C(O)C(=O)O	CC(=O)C(=O)O	-5.9	-6.6
C=C(O)C(=C)O	CC(=O)C(C)=O	-19.9	-21.3
C=C(O)C(C)=O	CC(=O)C(C)=O	-4.4	-5.3
C=C(O)C(F)(F)F	CC(=O)C(F)(F)F	-9.1	-9.8
CC(=O)C(=N)O	CC(=O)C(N)=O	-10.9	-11.5
C=C(O)C(N)=O	CC(=O)C(N)=O	-8.5	-9.0
C=C(O)C(=N)O	CC(=O)C(N)=O	-21.9	-22.8